Vibrations, calculated (isolated molecules, harmonic)

COC(=O)c1ccc(-c2ccco2)cc1, C12H10O3:

Frequencies (harmonic, cm-1): 33, 50, 60, 97, 125, 162, 186, 198, 252, 324, 331, 410, 431, 468, 502, 514, 604, 642, 674, 710, 722, 750, 786, 820, 838, 856, 876, 882, 900, 921, 989, 1000, 1007, 1030, 1038, 1065, 1109, 1131, 1147, 1186, 1193, 1200, 1225, 1256, 1316, 1319, 1328, 1341, 1413, 1449, 1479, 1496, 1508, 1520, 1556, 1612, 1633, 1662, 1776, 3065, 3148, 3179, 3193, 3208, 3213, 3224, 3260, 3271, 3294
Zero-point energy: 509.4 kJ/mol
Entropy at 298.15 K (vibrations below 60 cm^-1 counted as 60): 473.9 J/(mol K)
Rotational constants (GHz): 2.499, 0.247, 0.225

CC(C)(C)[C@@H]1CC[C@@H](c2ccncc2)C1=O, C14H19NO:

Frequencies (harmonic, cm-1): 24, 35, 74, 88, 134, 181, 215, 234, 243, 264, 270, 290, 318, 320, 366, 374, 386, 406, 412, 484, 526, 540, 567, 620, 677, 704, 736, 760, 790, 834, 875, 882, 908, 922, 951, 953, 963, 976, 979, 1000, 1003, 1010, 1028, 1045, 1064, 1095, 1100, 1122, 1145, 1165, 1171, 1230, 1234, 1247, 1255, 1267, 1283, 1290, 1311, 1317, 1322, 1354, 1360, 1382, 1401, 1403, 1430, 1444, 1486, 1493, 1498, 1501, 1510, 1514, 1516, 1529, 1534, 1604, 1647, 1792, 2989, 2991, 3024, 3028, 3032, 3042, 3048, 3095, 3100, 3102, 3108, 3110, 3116, 3120, 3141, 3170, 3175, 3205, 3213
Zero-point energy: 796.7 kJ/mol
Entropy at 298.15 K (vibrations below 60 cm^-1 counted as 60): 507.3 J/(mol K)
Rotational constants (GHz): 1.365, 0.277, 0.250

N#CN[C@@H]1C[C@@H](CO)[C@@H](N(Cn2ncnn2)C(F)F)C1, C10H15F2N7O:

Frequencies (harmonic, cm-1): 29, 36, 46, 59, 66, 85, 90, 109, 137, 150, 160, 192, 211, 225, 268, 307, 336, 369, 382, 409, 446, 453, 501, 535, 538, 564, 570, 648, 671, 694, 721, 722, 748, 794, 803, 860, 890, 901, 947, 961, 978, 991, 1004, 1016, 1023, 1024, 1050, 1057, 1108, 1110, 1139, 1144, 1159, 1169, 1176, 1199, 1223, 1235, 1244, 1269, 1284, 1306, 1316, 1318, 1327, 1347, 1352, 1362, 1383, 1386, 1388, 1397, 1402, 1443, 1446, 1457, 1462, 1476, 1484, 1491, 1497, 1504, 1524, 2285, 3020, 3051, 3060, 3066, 3071, 3072, 3076, 3105, 3120, 3125, 3143, 3199, 3298, 3570, 3780
Zero-point energy: 731.8 kJ/mol
Entropy at 298.15 K (vibrations below 60 cm^-1 counted as 60): 586.0 J/(mol K)
Rotational constants (GHz): 0.636, 0.212, 0.177